**Calculated bonds broken and formed (isolated molecules, 298.15 K, bond dissociation enthalpies in kJ/mol, ±3 kJ/mol)**

C=CCS(=O)(=O)NCCc1ccccc1 + Cl (hydrogen chloride) -> ClCc1ccccc1 (chloromethylbenzene) + C=CCS(=O)(=O)NC: ΔH 43 kJ/mol
  broken: C-C in C=CCS(=O)(=O)NCCc1ccccc1 310, Cl-H in Cl (hydrogen chloride) 431
  formed: C-Cl in ClCc1ccccc1 (chloromethylbenzene) 300, C-H in C=CCS(=O)(=O)NC 398